## Computed geometry (isolated molecules, Å, at the energy minimum)

31
C9H15N3O4
H -0.934 -1.185 1.609
H -1.454 -1.930 -1.139
O -1.890 0.974 -2.257
H -4.232 -0.307 -1.988
H -0.536 -2.733 0.852
H -0.507 2.058 -1.466
O 3.560 -0.229 0.504
O 0.205 2.076 -0.807
C -0.114 -1.821 1.277
H -0.215 1.904 4.361
O 0.542 1.383 4.084
H -3.468 -1.906 -2.096
H 0.713 -0.345 -1.767
C 0.058 0.867 -0.114
N 2.873 1.635 -0.583
H 2.083 2.185 -0.888
C 2.675 0.544 0.177
H 1.612 -1.764 -0.013
H -0.810 0.903 0.548
H -3.483 -0.813 -3.494
C 0.782 -1.123 0.272
N -1.235 -0.966 -1.314
H 2.126 0.245 2.750
C 0.046 -0.442 -0.908
C -2.117 -0.204 -1.995
C 1.282 0.604 2.166
N 0.325 1.244 2.707
C -3.402 -0.867 -2.411
C 1.252 0.317 0.700
H 0.463 -2.109 2.155
H 3.802 1.807 -0.923

Structure: CC(=O)N[C@@H]1[C@H](C)[C@@](/C=N/O)(C(N)=O)[C@H]1O

46
C14H26N3O2P
H -3.257 1.734 2.823
C 2.166 0.997 -0.992
H 1.762 -0.572 2.716
H -0.601 2.055 1.470
H 1.815 1.851 -1.571
H 1.631 -2.533 -4.969
H 0.307 0.154 -1.740
C 0.789 0.488 1.012
H -5.518 0.503 0.890
C -1.741 0.321 0.831
H 2.697 -3.030 -3.642
P -3.273 1.269 0.405
H 2.690 -1.511 -2.056
H -4.337 -0.438 1.824
C -0.519 1.239 0.751
C 1.217 -0.200 -1.263
C -1.561 -0.867 -0.107
H 3.752 0.585 -2.426
H -2.649 3.111 1.883
H 2.903 0.945 1.047
H -4.591 -0.762 0.095
O -0.221 -1.570 -3.236
H 1.712 -1.372 0.462
H 0.019 0.592 5.218
C 2.008 1.289 0.519
C -3.394 2.318 1.911
C -4.543 0.017 0.854
C 1.662 -2.864 -3.933
H 1.897 2.351 0.736
H -1.836 -0.055 1.854
C 3.623 0.748 -1.357
H -1.582 -0.528 -1.151
C 0.961 -1.831 -3.084
N -0.328 -1.580 0.231
N 0.239 0.630 3.366
C 0.863 -0.763 0.126
N 1.739 -1.209 -2.157
H -2.382 -1.573 0.018
H 4.022 -0.117 -0.821
H 4.230 1.607 -1.074
O 0.642 0.161 4.629
H -0.477 1.691 -0.245
C 0.965 0.124 2.453
H -0.236 -2.393 -0.365
H 1.112 -3.799 -3.867
H -4.378 2.787 1.932

Structure: CC(=O)N[C@@H]1[C@H](C)C[C@@]2(/C=N/O)C[C@@H](P(C)C)CN[C@@H]12

46
C14H26N3O2P
H 4.762 1.650 0.189
H -4.709 -0.134 -0.769
H -0.673 2.052 0.409
H 3.462 -0.381 -2.928
H 2.222 -0.247 -0.759
H -2.179 1.223 2.040
H -2.159 -2.549 4.224
C 1.907 0.801 -0.810
N -1.140 -2.026 -1.161
H 2.676 1.140 1.182
C 3.404 0.677 -3.191
O -0.998 -0.002 3.788
N 0.652 0.673 1.308
H 5.599 1.444 -1.343
C 1.762 1.331 0.621
C -2.876 0.652 0.035
C -1.297 -2.368 3.583
O -0.723 -3.340 -0.853
C 0.579 0.902 -1.580
H 0.489 -1.522 -0.029
C -1.898 0.542 1.239
H 1.619 2.423 0.573
C -1.996 0.622 -1.252
H 4.701 0.082 -0.645
H -4.542 -0.378 0.972
H -3.627 -1.377 -0.168
H -2.363 -0.103 -1.975
H -1.994 1.602 -1.730
H -3.332 1.640 0.110
H -2.000 -1.590 1.273
H 2.571 0.832 -3.874
H 0.662 0.416 -2.554
C 4.706 1.165 -0.784
H -1.305 -3.092 2.770
C -0.355 -1.181 -0.622
H -1.344 -3.875 -1.353
C -0.574 0.968 0.608
H 4.318 0.960 -3.714
C -0.579 0.299 -0.774
H -0.399 -2.495 4.179
H 0.350 1.958 -1.759
P 3.226 1.747 -1.706
C -4.002 -0.372 0.025
N -1.845 -0.776 1.840
H 0.589 0.956 2.279
C -1.349 -0.943 3.091

Structure: CC(=O)N[C@@H]1[C@H](C)C[C@@]2(/C=N/O)C[C@@H](P(C)C)CN[C@H]12

32
C10H16N4O2
H -2.350 0.160 2.329
C -0.264 0.238 -1.847
N -1.197 3.820 0.828
H 0.214 -1.545 -2.976
C 1.454 -1.492 0.845
H 3.290 -0.367 1.160
C -0.473 2.324 -0.560
H 1.415 0.455 0.268
C -1.213 1.657 0.357
N -1.945 -1.789 1.720
H -2.422 -0.014 -0.105
H 0.668 -0.039 -3.777
H 1.624 -0.643 -2.423
H 3.402 -2.127 1.388
C 0.217 1.694 -1.718
O -1.692 2.523 1.246
H -0.631 -0.200 2.335
C -1.569 -0.384 1.798
H -0.602 -1.503 -0.614
H 1.304 1.725 -1.590
H -1.284 0.266 -2.240
C 0.611 -0.544 -2.813
H 2.597 -1.135 2.597
H -2.290 -2.108 2.614
O 0.892 -2.576 0.892
N -0.507 3.654 -0.205
N 0.931 -0.422 0.191
H 0.004 2.237 -2.639
C -0.360 -0.451 -0.474
C -1.468 0.192 0.390
H -1.133 -2.354 1.495
C 2.776 -1.251 1.529

Structure: CC(=O)N[C@@H]1[C@H](C)Cc2nnoc2[C@@H]1CN

32
C10H16N4O2
H -0.232 2.169 -0.522
C -0.362 -0.246 -1.709
C -0.371 -1.772 -1.901
H -1.510 0.239 0.941
H -0.963 -2.039 -2.777
C 1.705 3.547 0.341
H 0.310 0.186 -2.453
N 1.365 -1.120 2.109
H 0.917 4.035 -0.229
C -0.618 -0.392 0.854
C -0.938 -2.393 -0.675
H 1.209 -0.378 -0.256
H 2.128 -0.539 1.781
C 0.144 -0.329 2.182
H 1.615 -1.472 3.021
H 2.674 3.851 -0.044
C -1.037 -1.777 0.523
H 0.644 -2.134 -2.072
O 2.528 1.340 0.725
N -1.457 -3.657 -0.516
H -0.501 -0.739 2.957
O -1.595 -2.607 1.399
H -1.781 1.418 -1.774
N -1.847 -3.828 0.663
H 1.643 3.867 1.379
C 0.234 0.104 -0.332
N 0.484 1.529 -0.231
H 0.323 0.722 2.429
C 1.625 2.042 0.298
H -2.090 0.148 -2.941
H -2.486 -0.112 -1.247
C -1.757 0.337 -1.922

Structure: CC(=O)N[C@@H]1[C@H](C)Cc2nnoc2[C@H]1CN

45
C15H23N5O2
H 0.836 -0.029 -2.889
C 2.105 2.052 -0.455
C -0.025 -3.712 -2.051
H 4.144 2.672 -0.206
H -4.469 -0.500 1.830
C 0.701 0.206 0.428
H 2.456 -1.069 0.541
H -1.710 -0.463 0.106
C -0.312 3.545 1.377
H -0.390 1.133 2.022
H 1.955 -0.464 2.183
C -0.460 1.017 0.939
N -0.343 -5.861 -0.921
N 0.518 -0.447 -0.849
C -0.081 -4.483 -0.894
O -2.933 1.730 1.991
H -0.232 4.527 0.914
N 0.226 -2.451 0.336
H 0.531 3.422 2.059
C 0.147 0.237 -2.089
H -1.234 3.483 1.951
H 0.172 1.306 -1.927
H -0.014 -6.312 -1.760
N 0.166 -2.397 -2.042
H -0.852 -0.064 -2.407
H -0.141 -4.174 -3.025
O 0.805 2.697 -0.605
H -0.017 -4.275 1.248
H -1.175 2.616 -0.342
C 1.899 1.113 0.675
H 2.302 1.528 -1.392
H -4.872 0.603 0.521
H 0.008 -6.348 -0.112
C 0.045 -3.768 0.291
C 1.938 -0.315 1.113
H -3.899 -0.844 0.185
C 3.151 3.119 -0.227
H 1.685 1.715 1.553
C -2.881 0.773 1.234
N -1.729 0.396 0.628
H 3.114 3.859 -1.024
H 2.973 3.626 0.722
C -4.099 -0.056 0.908
C 0.302 -1.813 -0.841
C -0.309 2.472 0.305

Structure: CC(=O)N[C@@H]1[C@@H](C)O[C@@H](C)[C@@H]2C[C@@]12N(C)c1ncc(N)cn1